## Deprotonation enthalpies of CSC1CCC(CO)C1, calculated (gas phase, 298.15 K, ±0.5 kcal/mol)

| ion formed | atom | deprotonation enthalpy (kcal/mol) |
| --- | --- | --- |
| CSC1CCC(C[O-])C1 | O | 368.5 |